Electron affinities of radicals (calculated, gas phase, 298.15 K, machine-learned potential, ±2 kJ/mol)

| radical | anion | electron affinity (kJ/mol) |
| --- | --- | --- |
| [NH]Cc1ccc(Cl)s1 | [NH-]Cc1ccc(Cl)s1 | 136.7 |
| [CH2]C(=O)ON=CCC=C | C=CCC=NOC([CH2-])=O | 192.0 |